## Conformers of C#C[C@@H](O)CC(=O)C[C@@H]1CO1, calculated (isolated molecules, atoms numbered as in the SMILES, hydrogens last, machine-learned potential, ±0.1 kcal/mol)

conformer: shape, relative energy (kcal/mol)
1: C2-C3-O4-H14 66°; C2-C3-C5-C6 -64°; C3-C5-C6-O7 -21°; C5-C6-C8-C9 -77°; C6-C8-C9-C10 148°; hydrogen bond O4-H···O7 2.04 Å, 0.00
2: C2-C3-O4-H14 65°; C2-C3-C5-C6 -63°; C3-C5-C6-O7 -24°; C5-C6-C8-C9 172°; C6-C8-C9-C10 -95°; hydrogen bond O4-H···O7 2.04 Å, 0.40
3: C2-C3-O4-H14 42°; C2-C3-C5-C6 -60°; C3-C5-C6-O7 102°; C5-C6-C8-C9 116°; C6-C8-C9-C10 13°; hydrogen bond O4-H···O11 1.85 Å, 0.57
4: C2-C3-O4-H14 -173°; C2-C3-C5-C6 177°; C3-C5-C6-O7 7°; C5-C6-C8-C9 -178°; C6-C8-C9-C10 -94°; hydrogen bond O4-H···O7 2.10 Å, 0.65
5: C2-C3-O4-H14 -175°; C2-C3-C5-C6 176°; C3-C5-C6-O7 10°; C5-C6-C8-C9 -155°; C6-C8-C9-C10 151°; hydrogen bond O4-H···O7 2.10 Å, 0.76